Computed conformers (isolated molecules, atoms numbered as in the SMILES, hydrogens last, ±0.1 kcal/mol)

**CC[C@H]1CCC[C@@H](SC)C1**

conformer	shape	energy above the lowest (kcal/mol)
1	C1-C2-C3-C4 173°; C6-C7-S8-C9 -68°; C2 on C3 equatorial; S8 on C7 equatorial	0.00
2	C1-C2-C3-C4 174°; C6-C7-S8-C9 -169°; C2 on C3 equatorial; S8 on C7 equatorial	0.02
3	C1-C2-C3-C4 63°; C6-C7-S8-C9 -68°; C2 on C3 equatorial; S8 on C7 equatorial	0.02
4	C1-C2-C3-C4 63°; C6-C7-S8-C9 -168°; C2 on C3 equatorial; S8 on C7 equatorial	0.03
5	C1-C2-C3-C4 63°; C6-C7-S8-C9 65°; C2 on C3 equatorial; S8 on C7 equatorial	0.53

**CC[C@H]1CCC[C@@H]([N+](=O)[O-])C1**

conformer	shape	energy above the lowest (kcal/mol)
1	C1-C2-C3-C4 174°; C6-C7-N8-O9 -118°; C2 on C3 equatorial; N8 on C7 equatorial	0.00
2	C1-C2-C3-C4 63°; C6-C7-N8-O9 -119°; C2 on C3 equatorial; N8 on C7 equatorial	0.01
3	C1-C2-C3-C4 -63°; C6-C7-N8-O9 -119°; C2 on C3 equatorial; N8 on C7 equatorial	0.76
4	C1-C2-C3-C4 65°; C6-C7-N8-O9 179°; C2 on C3 axial; N8 on C7 axial	2.66
5	C1-C2-C3-C4 59°; C6-C7-N8-O9 54°	5.60

**CC[C@H]1CCC[C@H](c2ccccc2)C1**

conformer	shape	energy above the lowest (kcal/mol)
1	C1-C2-C3-C4 174°; C6-C7-C8-C9 -61°; C2 on C3 axial; C8 on C7 equatorial	0.00
2	C1-C2-C3-C4 63°; C6-C7-C8-C9 119°; C2 on C3 axial; C8 on C7 equatorial	0.07
3	C1-C2-C3-C4 -71°; C6-C7-C8-C9 -58°; C2 on C3 axial; C8 on C7 equatorial	3.92
4	C1-C2-C3-C4 179°; C6-C7-C8-C9 -54°	4.30
5	C1-C2-C3-C4 68°; C6-C7-C8-C9 125°	4.53